## Calculated electron affinities of radicals (isolated molecules, 298.15 K, ±0.03 eV)

radical,anion,electron affinity (eV)
[NH]c1cccc(Cc2ccccc2)c1Cl,[NH-]c1cccc(Cc2ccccc2)c1Cl,2.024
[NH]c1cccc(C2CC2)c1C(F)(F)F,[NH-]c1cccc(C2CC2)c1C(F)(F)F,2.165